# Acidities (calculated, gas phase, 298.15 K, from a machine-learned potential, ±2 kJ/mol)

## COC1CC(C2CC2)OC1=O

ion formed: atom | deprotonation enthalpy (kJ/mol)
- CO[C-]1CC(C2CC2)OC1=O: C | 1545

## COC1CC(C=O)C(=O)O1

- COC1C[C-](C=O)C(=O)O1: C | 1397

## COC1CC(C=O)OC1=O

- COC1C[C-](C=O)OC1=O: C | 1475
- CO[C-]1CC(C=O)OC1=O: C | 1512